**Calculated dissociation curves (isolated molecules, molecules kept rigid in the shapes that they have in contact, zero with the same shapes far apart, ±0.4 kJ/mol)**

C#C/N=C/C=C and dimethyl sulfide, CSC, C···S:

distance (Å)  energy (kJ/mol)
3.03          -10
3.23          -18
3.43          -20
3.63          -19
3.83          -16
4.13          -13
4.43          -10
4.93          -6
5.43          -4
6.43          -2
7.43          -1
9.43          0

C[P@@H][C@@H]1CO1 and bromomethane, CBr, C···Br:

distance (Å)  energy (kJ/mol)
3.44          -8
3.64          -16
3.84          -18
4.04          -17
4.24          -15
4.54          -12
4.84          -9
5.34          -5
5.84          -3
6.84          -1
7.84          -1
9.84          0

O=NCCBr and 2-pyridone, O=c1cccc[nH]1, Br···H:

distance (Å)  energy (kJ/mol)
2.28          -19
2.48          -32
2.68          -35
2.88          -34
3.08          -30
3.38          -24
3.68          -19
4.18          -13
4.68          -9
5.68          -5
6.68          -3
8.68          -1

O=C(S)C(=O)S and fluorobenzene, Fc1ccccc1, S···C:

distance (Å)  energy (kJ/mol)
3.20          -11
3.40          -18
3.60          -20
3.80          -19
4.00          -17
4.30          -13
4.60          -10
5.10          -6
5.60          -4
6.60          -2
7.60          -1
9.60          0

N/C=C/C=C/O and methylamine, CN, H···N:

distance (Å)  energy (kJ/mol)
1.45          -16
1.65          -38
1.85          -42
2.05          -40
2.25          -35
2.55          -26
2.85          -19
3.35          -12
3.85          -7
4.85          -3
5.85          -1
7.85          -1

[C-]#[N+]CCl and 2-pyridone, O=c1cccc[nH]1, C···H:

distance (Å)  energy (kJ/mol)
1.84          -20
2.04          -37
2.24          -41
2.44          -39
2.64          -35
2.94          -28
3.24          -22
3.74          -14
4.24          -10
5.24          -5
6.24          -3
8.24          -1